**Conformers (computed, isolated molecules, atoms numbered as in the SMILES, hydrogens last, ±0.004 eV)**

**C[S@](=O)[C@@H](O)/C=C\C(=O)CN**

conformer	shape	ΔE (eV)
1	C1-S2-C4-O5 87°; S2-C4-O5-H16 20°; S2-C4-C6-C7 73°; C6-C7-C8-O9 -7°; C7-C8-C10-N11 179°; hydrogen bond O5-H···O3 1.82 Å	0.000
2	C1-S2-C4-O5 149°; S2-C4-O5-H16 -38°; S2-C4-C6-C7 105°; C6-C7-C8-O9 -20°; C7-C8-C10-N11 -178°; hydrogen bond O5-H···O3 2.00 Å	0.122
3	C1-S2-C4-O5 -63°; S2-C4-O5-H16 169°; S2-C4-C6-C7 -148°; C6-C7-C8-O9 -5°; C7-C8-C10-N11 179°; hydrogen bond O5-H···O9 1.71 Å	0.189
4	C1-S2-C4-O5 149°; S2-C4-O5-H16 -38°; S2-C4-C6-C7 107°; C6-C7-C8-O9 -22°; C7-C8-C10-N11 -33°; hydrogen bond O5-H···O3 1.99 Å	0.189

**Cc1ccc(/C=C/C(=O)OC[C@H]2CO2)cc1**

conformer	shape	ΔE (eV)
1	C4-C5-C6-C7 -2°; C6-C7-C8-O9 1°; C7-C8-O10-C11 179°; C8-O10-C11-C12 -85°; O10-C11-C12-C13 100°	0.000
2	C4-C5-C6-C7 177°; C6-C7-C8-O9 0°; C7-C8-O10-C11 -179°; C8-O10-C11-C12 -80°; O10-C11-C12-C13 -148°	0.003
3	C4-C5-C6-C7 6°; C6-C7-C8-O9 2°; C7-C8-O10-C11 -180°; C8-O10-C11-C12 -173°; O10-C11-C12-C13 -151°	0.012
4	C4-C5-C6-C7 173°; C6-C7-C8-O9 175°; C7-C8-O10-C11 178°; C8-O10-C11-C12 -80°; O10-C11-C12-C13 -146°	0.028
5	C4-C5-C6-C7 -178°; C6-C7-C8-O9 0°; C7-C8-O10-C11 -179°; C8-O10-C11-C12 180°; O10-C11-C12-C13 98°	0.029

**Cc1ccc(/C=C\C(=O)OC[C@H]2CO2)cc1**

conformer	shape	ΔE (eV)
1	C4-C5-C6-C7 -46°; C6-C7-C8-O9 164°; C7-C8-O10-C11 -178°; C8-O10-C11-C12 -171°; O10-C11-C12-C13 -12°	0.000
2	C4-C5-C6-C7 -36°; C6-C7-C8-O9 152°; C7-C8-O10-C11 177°; C8-O10-C11-C12 -75°; O10-C11-C12-C13 -143°	0.012
3	C4-C5-C6-C7 -6°; C6-C7-C8-O9 0°; C7-C8-O10-C11 179°; C8-O10-C11-C12 -80°; O10-C11-C12-C13 -146°	0.017
4	C4-C5-C6-C7 -1°; C6-C7-C8-O9 1°; C7-C8-O10-C11 -180°; C8-O10-C11-C12 -177°; O10-C11-C12-C13 -150°	0.022
5	C4-C5-C6-C7 145°; C6-C7-C8-O9 133°; C7-C8-O10-C11 179°; C8-O10-C11-C12 -88°; O10-C11-C12-C13 97°	0.030

**N#CCOC(=N)CCN**

conformer	shape	ΔE (eV)
1	C2-C3-O4-C5 179°; C3-O4-C5-N6 -2°; O4-C5-C7-C8 156°; C5-C7-C8-N9 64°; C7-C8-N9-H17 64°; hydrogen bond N6-H···N9 2.19 Å	0.000
2	C2-C3-O4-C5 -78°; C3-O4-C5-N6 0°; O4-C5-C7-C8 -155°; C5-C7-C8-N9 -65°; C7-C8-N9-H17 176°; hydrogen bond N6-H···N9 2.19 Å	0.004
3	C2-C3-O4-C5 179°; C3-O4-C5-N6 0°; O4-C5-C7-C8 81°; C5-C7-C8-N9 64°; C7-C8-N9-H17 172°	0.027
4	C2-C3-O4-C5 -74°; C3-O4-C5-N6 -6°; O4-C5-C7-C8 -65°; C5-C7-C8-N9 -57°; C7-C8-N9-H17 65°	0.030
5	C2-C3-O4-C5 76°; C3-O4-C5-N6 1°; O4-C5-C7-C8 -81°; C5-C7-C8-N9 -64°; C7-C8-N9-H17 -173°	0.039

**CC(=O)NC[C@H](O)CO**

conformer	shape	ΔE (eV)
1	C1-C2-N4-C5 -178°; C2-N4-C5-C6 -91°; N4-C5-C6-O7 -180°; C5-C6-O7-H17 -83°; C5-C6-C8-O9 63°; hydrogen bond O7-H···O9 2.27 Å; hydrogen bond O9-H···O3 1.92 Å	0.000
2	C1-C2-N4-C5 177°; C2-N4-C5-C6 -83°; N4-C5-C6-O7 49°; C5-C6-O7-H17 25°; C5-C6-C8-O9 63°; hydrogen bond O7-H···O3 2.00 Å	0.082
3	C1-C2-N4-C5 173°; C2-N4-C5-C6 74°; N4-C5-C6-O7 -79°; C5-C6-O7-H17 31°; C5-C6-C8-O9 61°; hydrogen bond O7-H···O3 1.81 Å	0.091
4	C1-C2-N4-C5 -173°; C2-N4-C5-C6 -68°; N4-C5-C6-O7 84°; C5-C6-O7-H17 -40°; C5-C6-C8-O9 -178°; hydrogen bond O7-H···O3 1.82 Å; hydrogen bond O9-H···O7 2.23 Å	0.120
5	C1-C2-N4-C5 -179°; C2-N4-C5-C6 -71°; N4-C5-C6-O7 83°; C5-C6-O7-H17 -34°; C5-C6-C8-O9 -51°; hydrogen bond O7-H···O3 1.86 Å	0.145

**C#C[C@H]1[C@@H](OC)c2ccnc(O)c2CN1C#Cc1nnns1**

conformer	shape	ΔE (eV)
1	C3-C4-O5-C6 -67°; N10-C11-O12-H31 0°	0.000
2	C3-C4-O5-C6 68°; N10-C11-O12-H31 0°	0.107
3	C3-C4-O5-C6 -76°; N10-C11-O12-H31 1°	0.128